Reaction energies (computed, gas phase, 298.15 K, machine-learned potential, ±3 kJ/mol)

{"reaction": "C=CCC(=NO)C(F)F + ClCl = C=CCC(=NO)C(F)(F)Cl + Cl", "reaction_enthalpy_kj_per_mol": -111.9, "delta_g_kj_per_mol": -107.4}
{"reaction": "C=CCC(=NO)C(F)F + C=CC=C = ON=C(CC1CC=CCC1)C(F)F", "reaction_enthalpy_kj_per_mol": -168.8, "delta_g_kj_per_mol": -104.5}
{"reaction": "C=CCC(=NO)C(F)F + Cl = ON=C(CCCCl)C(F)F", "reaction_enthalpy_kj_per_mol": -65.0, "delta_g_kj_per_mol": -19.5}
{"reaction": "C=CCC(=NO)C(F)F + O = CC(O)CC(=NO)C(F)F", "reaction_enthalpy_kj_per_mol": -55.3, "delta_g_kj_per_mol": -6.4}
{"reaction": "COCOC(=O)CCN + C = CCCN + COCOC=O", "reaction_enthalpy_kj_per_mol": 49.1, "delta_g_kj_per_mol": 37.9}
{"reaction": "COCOC(=O)CCN + ClCl = COC(Cl)OC(=O)CCN + Cl", "reaction_enthalpy_kj_per_mol": -128.7, "delta_g_kj_per_mol": -127.1}
{"reaction": "COCOC(=O)CCN + O = COCO + NCCC(=O)O", "reaction_enthalpy_kj_per_mol": 3.9, "delta_g_kj_per_mol": -2.6}
{"reaction": "COCOC(=O)CCN + C = CCC(=O)OCOC + CN", "reaction_enthalpy_kj_per_mol": 23.3, "delta_g_kj_per_mol": 12.6}
{"reaction": "N#CC1CNC1=O + O = NC(=O)C1CNC1=O", "reaction_enthalpy_kj_per_mol": -96.5, "delta_g_kj_per_mol": -48.1}
{"reaction": "N#CC1CNC1=O + ClCl = N#CC1(Cl)CNC1=O + Cl", "reaction_enthalpy_kj_per_mol": -94.5, "delta_g_kj_per_mol": -92.2}
{"reaction": "N#CC1CNC1=O + C = C#N + CC1CNC1=O", "reaction_enthalpy_kj_per_mol": 20.9, "delta_g_kj_per_mol": 19.1}
{"reaction": "N#CC1CNC1=O + ClCl = N#CC1C(=O)NC1Cl + Cl", "reaction_enthalpy_kj_per_mol": -122.8, "delta_g_kj_per_mol": -120.7}